**Computed reaction enthalpies from bond strengths (gas phase, 298.15 K, bond dissociation enthalpies in kcal/mol, from a machine-learned potential, ±0.5 kcal/mol)**

COc1cc[nH]n1 + hydrogen sulfide, S → COc1cc(S)[nH]n1 + hydrogen, [H][H]; broken C-H in COc1cc[nH]n1 119.2, S-H in hydrogen sulfide, S 90.9; formed C-S in COc1cc(S)[nH]n1 94.1, H-H in hydrogen, [H][H] 104.1; ΔH 210.1 - 198.2 = 11.9 kcal/mol